Calculated geometry (gas phase, Å, at the energy minimum)

**COCC(=O)/C=C\CC(=O)OC, C8H12O4**

24
COCC(=O)/C=C\CC(=O)OC C8H12O4
C -0.601 -0.537 1.385
O -1.203 1.288 -0.653
C -1.496 -1.991 4.628
O 1.337 1.142 -3.101
H -2.338 -1.651 5.220
H 2.567 1.369 -4.688
H 0.213 2.707 -2.344
C 0.728 -0.090 -0.721
H 1.754 2.864 -4.173
C 0.533 -0.741 0.436
H 1.591 -0.320 -1.326
O -1.496 -1.170 3.455
C 1.635 1.787 -4.320
C -0.504 -1.433 2.592
H -1.614 -3.036 4.356
C -0.187 0.946 -1.231
H -0.665 0.500 1.718
H -1.562 -0.716 0.899
C 0.146 1.631 -2.544
O 0.331 -2.281 2.780
H -0.566 -1.868 5.176
H 0.845 1.618 -5.056
H -0.703 1.475 -3.219
H 1.255 -1.492 0.731

Rotational constants (GHz): 3.484, 0.293, 0.272

**COCC(=O)/C=C\CC(C)=O, C8H12O3**

23
COCC(=O)/C=C\CC(C)=O C8H12O3
H 1.942 0.374 -0.917
O 0.976 0.549 1.552
H 2.944 0.711 -2.347
O -0.869 -1.341 -0.200
H -0.676 1.418 -1.975
C -0.355 -0.738 3.048
C 0.234 -1.078 -2.292
H -1.688 1.685 2.128
H 0.700 -2.029 -2.018
H 0.588 -0.998 3.519
O 1.170 -0.155 -2.783
C -0.128 0.268 1.957
H 2.778 -0.956 -1.750
C -1.219 1.535 0.049
C -0.527 -0.568 -1.077
H -2.177 0.169 1.392
H -0.486 -1.260 -3.092
C 2.264 -0.002 -1.892
H -1.394 2.600 -0.039
C -0.830 0.878 -1.052
H -1.059 -0.359 3.788
C -1.391 0.924 1.404
H -0.798 -1.626 2.594

Rotational constants (GHz): 1.806, 0.710, 0.674

**COCC(=O)/C=C/CC(F)(F)F, C7H9F3O2**

21
COCC(=O)/C=C/CC(F)(F)F C7H9F3O2
H -1.945 -0.207 -0.970
F -3.161 2.649 1.693
H 2.467 -0.857 -2.175
H -0.989 2.449 0.324
H 2.170 -2.366 -1.295
H 1.320 -1.273 1.277
C 2.029 -1.282 -1.270
C -1.786 1.782 0.001
C 2.384 -1.349 1.035
O 2.690 -0.691 -0.180
C 0.533 -1.003 -1.313
F -1.988 0.910 2.184
H -2.409 2.310 -0.722
H 0.815 0.949 -0.319
O -0.217 -1.779 -1.868
C -1.239 0.526 -0.595
H 2.660 -2.405 0.983
H 2.961 -0.862 1.815
C -2.663 1.511 1.198
C 0.065 0.265 -0.694
F -3.698 0.723 0.887

Rotational constants (GHz): 1.734, 0.389, 0.353